Conformers (calculated, isolated molecules, atoms numbered as in the SMILES, hydrogens last, machine-learned potential, ±0.1 kcal/mol)

CO/C(=C\[C@](NCN)(B(O)O)[C@@H](C)Cl)c1cscn1

conformer	shape	relative energy (kcal/mol)
1	C1-O2-C3-C4 -137°; C3-C4-C5-N6 -21°; C4-C5-N6-C7 -59°; C5-N6-C7-N8 -98°; N6-C7-N8-H27 -63°; hydrogen bond O10-H···N8 1.71 Å	0.00
2	C1-O2-C3-C4 127°; C3-C4-C5-N6 143°; C4-C5-N6-C7 76°; C5-N6-C7-N8 -54°; N6-C7-N8-H27 -74°	12.98
3	C1-O2-C3-C4 -123°; C3-C4-C5-N6 144°; C4-C5-N6-C7 -172°; C5-N6-C7-N8 -101°; N6-C7-N8-H27 -51°	13.85

CO/C(=C/[C@H]1CCOc2cnnnc21)n1ccnn1

conformer	shape	relative energy (kcal/mol)
1	C1-O2-C3-C4 -7°; C3-C4-C5-C6 99°; O2-C3-N15-C16 -35°	0.00
2	C1-O2-C3-C4 6°; C3-C4-C5-C6 -91°; O2-C3-N15-C16 49°	1.43
3	C1-O2-C3-C4 -6°; C3-C4-C5-C6 100°; O2-C3-N15-C16 -38°	1.54
4	C1-O2-C3-C4 117°; C3-C4-C5-C6 100°; O2-C3-N15-C16 -42°	2.61